**Bonds broken and formed (computed, isolated molecules, 298.15 K, bond dissociation enthalpies in kJ/mol, ±3 kJ/mol)**

CC(C)CC(=O)Nc1cccc(C#N)c1 + S -> CS + CCCC(=O)Nc1cccc(C#N)c1; broken C-C in CC(C)CC(=O)Nc1cccc(C#N)c1 371, S-H in S 380; formed C-S in CS 311, C-H in CCCC(=O)Nc1cccc(C#N)c1 413; ΔH 751 - 724 = 27 kJ/mol